Acidities, calculated (gas phase, 298.15 K, machine-learned potential, ±0.5 kcal/mol)

**CC(CS(C)(=O)=O)N(C)C**

| ion formed | atom | deprotonation enthalpy (kcal/mol) |
| --- | --- | --- |
| CC([CH-]S(C)(=O)=O)N(C)C | C | 365.7 |
| [CH2-]S(=O)(=O)CC(C)N(C)C | C | 367.4 |

**CC(CS(C)(=O)=O)OO**

| ion formed | atom | deprotonation enthalpy (kcal/mol) |
| --- | --- | --- |
| CC(CS(C)(=O)=O)O[O-] | O | 351.4 |
| CC([CH-]S(C)(=O)=O)OO | C | 356.4 |
| [CH2-]S(=O)(=O)CC(C)OO | C | 358.1 |